Bond lengths and angles (computed, gas phase, atoms numbered as in the SMILES, hydrogens last):

**C[C@H](Oc1c(OCN)cc(Br)c2nnoc12)C(N)=O**

bond: length (Å)
- C1-C2: 1.512
- C2-O3: 1.440
- O3-C4: 1.359
- C4:C5: 1.402
- C5-O6: 1.350
- O6-C7: 1.447
- C7-N8: 1.418
- C5:C9: 1.413
- C9:C10: 1.382
- C10-Br11: 1.871
- C10:C12: 1.389
- C12:N13: 1.383
- N13:N14: 1.236
- N14:O15: 1.494
- O15:C16: 1.332
- C2-C17: 1.525
- C17-N18: 1.348
- C17=O19: 1.218
- C16:C4: 1.389
- C16:C12: 1.389
- C1-H20: 1.087
- C1-H21: 1.087
- C1-H22: 1.089
- C2-H23: 1.088
- C7-H24: 1.088
- C7-H25: 1.084
- N8-H26: 1.009
- N8-H27: 1.009
- C9-H28: 1.078
- N18-H29: 1.003
- N18-H30: 1.003

angle: value (degrees)
- C1-C2-O3: 107.5
- C1-C2-C17: 110.4
- O3-C2-C17: 112.1
- C2-O3-C4: 116.1
- O3-C4-C5: 123.3
- O3-C4-C16: 120.5
- C5-C4-C16: 116.0
- C4-C5-O6: 115.2
- C4-C5-C9: 121.2
- O6-C5-C9: 123.6
- C5-O6-C7: 118.7
- O6-C7-N8: 115.8
- C5-C9-C10: 121.2
- C9-C10-Br11: 121.2

**CC(=O)c1cccc(N(C)B(O)O)c1**

bond: length (Å)
- C1-C2: 1.508
- C2=O3: 1.214
- C2-C4: 1.497
- C4:C5: 1.393
- C5:C6: 1.390
- C6:C7: 1.387
- C7:C8: 1.404
- C8-N9: 1.404
- N9-C10: 1.460
- N9-B11: 1.431
- B11-O12: 1.369
- B11-O13: 1.372
- C8:C14: 1.394
- C14:C4: 1.395
- C1-H15: 1.090
- C1-H16: 1.085
- C1-H17: 1.090
- C5-H18: 1.080
- C6-H19: 1.081
- C7-H20: 1.081
- C10-H21: 1.089
- C10-H22: 1.091
- C10-H23: 1.084
- O12-H24: 0.958
- O13-H25: 0.958
- C14-H26: 1.080

angle: value (degrees)
- C1-C2-O3: 120.9
- C1-C2-C4: 118.5
- O3-C2-C4: 120.6
- C2-C4-C5: 122.0
- C2-C4-C14: 117.8
- C5-C4-C14: 120.2
- C4-C5-C6: 119.2
- C5-C6-C7: 120.6
- C6-C7-C8: 120.8
- C7-C8-N9: 120.5
- C7-C8-C14: 118.2
- N9-C8-C14: 121.2
- C8-N9-C10: 116.7
- C8-N9-B11: 123.2